## Computed deprotonation enthalpies (isolated molecules, 298.15 K, machine-learned potential, ±1.9 kJ/mol)

### CC(=O)c1ncccc1S

| ion formed | atom | deprotonation enthalpy (kJ/mol) |
| --- | --- | --- |
| CC(=O)c1ncccc1[S-] | S | 1398 |

### O=CC1CCCNC1

| ion formed | atom | deprotonation enthalpy (kJ/mol) |
| --- | --- | --- |
| O=C[C-]1CCCNC1 | C | 1512 |
| O=CC1CCC[N-]C1 | N | 1600 |

### C=CC(O)[Si](C)(C)C

| ion formed | atom | deprotonation enthalpy (kJ/mol) |
| --- | --- | --- |
| C=CC([O-])[Si](C)(C)C | O | 1535 |